## Heats of reaction, calculated (gas phase, 298.15 K, from a machine-learned potential, ±0.02 eV)

| reaction | type | ΔH (eV) | Gibbs energy of reaction (eV) | log10 K |
| --- | --- | --- | --- | --- |
| O=C(O)NC1CC1 + methylamine, CN ⇌ CNC(=O)NC1CC1 + water, O | condensation of the acid with methylamine | -0.211 | -0.168 | 2.8 |
| O=C(O)NC1CC1 + chlorine, ClCl ⇌ O=C(O)NC1(Cl)CC1 + hydrogen chloride, Cl | chlorination of a saturated carbon | -1.280 | -1.239 | 20.9 |
| O=C(O)NC1CC1 + chlorine, ClCl ⇌ O=C(O)NC1CC1Cl + hydrogen chloride, Cl | chlorination of a saturated carbon | -1.178 | -1.155 | 19.5 |
| O=C(O)NC1CC1 + water, O ⇌ aminocyclopropane, NC1CC1 + O=C(O)O | hydrolysis of the C(=O)-N bond | 0.328 | 0.314 | -5.3 |
| O=C(O)NCCO + methane, C ⇌ CCNC(=O)O + methanol, CO | exchange of groups with methane | 0.290 | 0.172 | -2.9 |
| O=C(O)NCCO + chlorine, ClCl ⇌ O=C(O)NCC(O)Cl + hydrogen chloride, Cl | chlorination of a saturated carbon | -1.519 | -1.472 | 24.9 |
| O=C(O)NCCO ⇌ C=CNC(=O)O + water, O | loss of water | 0.279 | -0.211 | 3.6 |
| O=C(O)NCCO + chlorine, ClCl ⇌ O=C(O)NC(Cl)CO + hydrogen chloride, Cl | chlorination of a saturated carbon | -1.244 | -1.226 | 20.7 |
| O=C(O)NCCl + methanol, CO ⇌ COC(=O)NCCl + water, O | esterification with methanol | -0.203 | -0.155 | 2.6 |
| O=C(O)NCCl + methylamine, CN ⇌ CNC(=O)NCCl + water, O | condensation of the acid with methylamine | -0.198 | -0.149 | 2.5 |
| O=C(O)NCCl + water, O ⇌ NCCl + O=C(O)O | hydrolysis of the C(=O)-N bond | 0.202 | 0.179 | -3.0 |
| O=C(O)NCCl + water, O ⇌ O=C(O)NCO + hydrogen chloride, Cl | exchange of chlorine for hydroxyl | 0.042 | 0.079 | -1.3 |